Proton affinities, calculated (isolated molecules, 298.15 K, ±0.4 kcal/mol):

CSC1CCCCO1

ion formed: atom | proton affinity (kcal/mol)
C[SH+]C1CCCCO1: S | 204.6
CSC1CCCC[OH+]1: O | 200.8

CCC1CCSN1

CCC1CCS[NH2+]1: N | 219.5
CCC1CC[SH+]N1: S | 205.4